Calculated conformers (gas phase, atoms numbered as in the SMILES, hydrogens last, ±0.4 kJ/mol)

FC(F)(F)CN=C=S

conformer  shape                                relative energy (kJ/mol)
1          F1-C2-C5-N6 -60°; C2-C5-N6-C7 83°    0.0
2          F1-C2-C5-N6 -61°; C2-C5-N6-C7 -180°  0.4

O=S(=O)(N[C@@H]1CNC[C@@H]2COC[C@@H]21)c1ccc(F)cn1

conformer  shape                                                                                                                  relative energy (kJ/mol)
1          O1-S2-N4-C5 -51°; S2-N4-C5-C6 -141°; O1-S2-C14-C15 -26°; N4 on C5 equatorial; C10 on C9 equatorial; C12 on C13 axial   0.0
2          O1-S2-N4-C5 -176°; S2-N4-C5-C6 -96°; O1-S2-C14-C15 -107°; N4 on C5 equatorial; C10 on C9 equatorial; C12 on C13 axial  0.8
3          O1-S2-N4-C5 -177°; S2-N4-C5-C6 -97°; O1-S2-C14-C15 -106°; N4 on C5 equatorial; C10 on C9 equatorial; C12 on C13 axial  5.1
4          O1-S2-N4-C5 160°; S2-N4-C5-C6 -104°; O1-S2-C14-C15 -17°; N4 on C5 equatorial; C10 on C9 equatorial; C12 on C13 axial   7.1
5          O1-S2-N4-C5 176°; S2-N4-C5-C6 -144°; O1-S2-C14-C15 108°                                                                13.2

O=S(=O)(N[C@@H]1CNC[C@@H]2COC[C@H]21)c1ccc(F)cn1

conformer  shape                                                                                                                       relative energy (kJ/mol)
1          O1-S2-N4-C5 -178°; S2-N4-C5-C6 -94°; O1-S2-C14-C15 -111°; N4 on C5 equatorial; C10 on C9 equatorial; C12 on C13 equatorial  0.0
2          O1-S2-N4-C5 177°; S2-N4-C5-C6 -104°; O1-S2-C14-C15 -115°; N4 on C5 equatorial; C10 on C9 equatorial; C12 on C13 equatorial  2.6
3          O1-S2-N4-C5 -50°; S2-N4-C5-C6 -132°; O1-S2-C14-C15 -22°; N4 on C5 equatorial; C10 on C9 equatorial; C12 on C13 equatorial   4.5
4          O1-S2-N4-C5 153°; S2-N4-C5-C6 -91°; O1-S2-C14-C15 -13°; N4 on C5 equatorial; C10 on C9 equatorial; C12 on C13 equatorial    5.5
5          O1-S2-N4-C5 -36°; S2-N4-C5-C6 -125°; O1-S2-C14-C15 -114°; N4 on C5 equatorial; C10 on C9 equatorial; C12 on C13 equatorial  6.2

O=S(=O)(N[C@@H]1CNC[C@H]2COC[C@@H]21)c1ccc(F)cn1

conformer  shape                                                                                                                  relative energy (kJ/mol)
1          O1-S2-N4-C5 -37°; S2-N4-C5-C6 -126°; O1-S2-C14-C15 -114°; N4 on C5 axial; C10 on C9 equatorial; C12 on C13 equatorial  0.0
2          O1-S2-N4-C5 154°; S2-N4-C5-C6 -99°; O1-S2-C14-C15 -12°; N4 on C5 axial; C10 on C9 equatorial; C12 on C13 equatorial    1.3
3          O1-S2-N4-C5 147°; S2-N4-C5-C6 -131°; O1-S2-C14-C15 -116°; N4 on C5 axial; C10 on C9 equatorial; C12 on C13 equatorial  4.9
4          O1-S2-N4-C5 -35°; S2-N4-C5-C6 -122°; O1-S2-C14-C15 -117°; N4 on C5 axial; C10 on C9 equatorial; C12 on C13 equatorial  13.4

CC#CCC(=O)O/N=C/[N+](=O)[O-]

conformer  shape                                                                        relative energy (kJ/mol)
1          C3-C4-C5-O6 111°; C4-C5-O7-N8 -8°; C5-O7-N8-C9 175°; N8-C9-N10-O11 -3°       0.0
2          C3-C4-C5-O6 0°; C4-C5-O7-N8 0°; C5-O7-N8-C9 180°; N8-C9-N10-O11 0°           0.1
3          C3-C4-C5-O6 120°; C4-C5-O7-N8 178°; C5-O7-N8-C9 179°; N8-C9-N10-O11 -4°      1.5
4          C3-C4-C5-O6 0°; C4-C5-O7-N8 -180°; C5-O7-N8-C9 180°; N8-C9-N10-O11 0°        1.6
5          C3-C4-C5-O6 124°; C4-C5-O7-N8 -179°; C5-O7-N8-C9 -176°; N8-C9-N10-O11 -172°  1.7

CC#CCC(=O)O/N=C\[N+](=O)[O-]

conformer  shape                                                                       relative energy (kJ/mol)
1          C3-C4-C5-O6 146°; C4-C5-O7-N8 -178°; C5-O7-N8-C9 -173°; N8-C9-N10-O11 77°   0.0
2          C3-C4-C5-O6 1°; C4-C5-O7-N8 -179°; C5-O7-N8-C9 -179°; N8-C9-N10-O11 -88°    0.6
3          C3-C4-C5-O6 129°; C4-C5-O7-N8 -179°; C5-O7-N8-C9 -175°; N8-C9-N10-O11 92°   0.6
4          C3-C4-C5-O6 4°; C4-C5-O7-N8 -179°; C5-O7-N8-C9 -178°; N8-C9-N10-O11 -109°   0.8
5          C3-C4-C5-O6 -125°; C4-C5-O7-N8 -179°; C5-O7-N8-C9 -179°; N8-C9-N10-O11 76°  0.9